Reaction thermochemistry (computed, gas phase, 298.15 K, ±0.4 to 0.7 kcal/mol):

reaction	ΔH (kcal/mol)
CC(C)c1cnsc1 + ClCl (chlorine) → CC(C)c1csnc1Cl + Cl (hydrogen chloride)	-29.4
CC(C)c1cnsc1 + O[N+](=O)[O-] (nitric acid) → CC(C)c1cnsc1[N+](=O)[O-] + O (water)	-23.8
CC(C)c1cnsc1 + ClCl (chlorine) → CC(CCl)c1cnsc1 + Cl (hydrogen chloride)	-28.4
CC(C)c1cnsc1 + O[N+](=O)[O-] (nitric acid) → CC(C)c1csnc1[N+](=O)[O-] + O (water)	-25.6
COC(C)(O)C(F)(F)F + ClCl (chlorine) → COC(O)(CCl)C(F)(F)F + Cl (hydrogen chloride)	-24.6
COC(C)(O)C(F)(F)F + C (methane) → COC(C)(C)O + FC(F)F (fluoroform)	3.8
COC(C)(O)C(F)(F)F + C (methane) → CC (ethane) + COC(O)C(F)(F)F	7.6
COC(C)(O)C(F)(F)F + ClCl (chlorine) → CC(O)(OCCl)C(F)(F)F + Cl (hydrogen chloride)	-30.1
CC(C)=N + C (methane) → CC (ethane) + CC=N	8.5
CC(C)=N + ClCl (chlorine) → CC(=N)CCl + Cl (hydrogen chloride)	-27.1
CC(C)=N + [H][H] (hydrogen) → CC(C)N	-19.9
C=CN1CCN(O)CC1 + C=CC=C (1,3-butadiene) → ON1CCN(C2CC=CCC2)CC1	-33.9
C=CN1CCN(O)CC1 + BrBr (bromine) → ON1CCN(C(Br)CBr)CC1	-27.6
C=CN1CCN(O)CC1 + Cl (hydrogen chloride) → ON1CCN(CCCl)CC1	-9.2
C=CN1CCN(O)CC1 + ClCl (chlorine) → C=CN1CCN(O)C(Cl)C1 + Cl (hydrogen chloride)	-32.7